## Conformers, computed (isolated molecules, atoms numbered as in the SMILES, hydrogens last, ±0.1 kcal/mol)

### CN[C@]1(NC(=O)c2nccnn2)[C@H](C)[C@@H](O)[C@H]1/C=C/C(F)F

conformer	shape	relative energy (kcal/mol)
1	C1-N2-C3-N4 -75°; N2-C3-N4-C5 -180°; C3-N4-C5-O6 4°; N4-C5-C7-N8 178°; C13-C15-O16-H35 49°; hydrogen bond O16-H···O6 1.86 Å	0.00
2	C1-N2-C3-N4 -52°; N2-C3-N4-C5 -58°; C3-N4-C5-O6 -4°; N4-C5-C7-N8 176°; C13-C15-O16-H35 -87°	0.50
3	C1-N2-C3-N4 -52°; N2-C3-N4-C5 -60°; C3-N4-C5-O6 5°; N4-C5-C7-N8 -172°; C13-C15-O16-H35 -179°	1.95
4	C1-N2-C3-N4 45°; N2-C3-N4-C5 62°; C3-N4-C5-O6 -4°; N4-C5-C7-N8 -179°; C13-C15-O16-H35 -111°	2.17
5	C1-N2-C3-N4 49°; N2-C3-N4-C5 -92°; C3-N4-C5-O6 0°; N4-C5-C7-N8 175°; C13-C15-O16-H35 -168°	2.79

### CN[C@]1(NC(=O)c2nccnn2)[C@@H](/C=C/C(F)F)[C@@H](O)[C@H]1C

conformer	shape	relative energy (kcal/mol)
1	C1-N2-C3-N4 -55°; N2-C3-N4-C5 -63°; C3-N4-C5-O6 15°; N4-C5-C7-N8 -177°; C3-C13-C14-C15 -97°; hydrogen bond N2-H···O6 2.28 Å	0.00
2	C1-N2-C3-N4 -54°; N2-C3-N4-C5 -60°; C3-N4-C5-O6 3°; N4-C5-C7-N8 176°; C3-C13-C14-C15 -112°	1.32
3	C1-N2-C3-N4 -53°; N2-C3-N4-C5 -59°; C3-N4-C5-O6 -5°; N4-C5-C7-N8 1°; C3-C13-C14-C15 165°	3.23
4	C1-N2-C3-N4 -55°; N2-C3-N4-C5 -66°; C3-N4-C5-O6 12°; N4-C5-C7-N8 -180°; C3-C13-C14-C15 62°	3.24
5	C1-N2-C3-N4 59°; N2-C3-N4-C5 50°; C3-N4-C5-O6 -7°; N4-C5-C7-N8 176°; C3-C13-C14-C15 -20°; hydrogen bond N2-H···O6 2.21 Å	3.53